Conformers (computed, gas phase, atoms numbered as in the SMILES, hydrogens last, machine-learned potential, ±0.4 kJ/mol):

Cc1ncnnc1O[C@@H]1CCC[C@H](Cl)C1:

conformer  shape                                                                            energy above the lowest (kJ/mol)
1          N6-C7-O8-C9 -1°; C7-O8-C9-C10 -81°; O8 on C9 equatorial; Cl14 on C13 equatorial  0.0
2          N6-C7-O8-C9 2°; C7-O8-C9-C10 -159°; O8 on C9 equatorial; Cl14 on C13 equatorial  0.4
3          N6-C7-O8-C9 7°; C7-O8-C9-C10 -167°; O8 on C9 axial; Cl14 on C13 axial            3.2

Cc1ncnnc1OCc1nncc(/C(Br)=N\OC(F)(F)F)n1:

conformer  shape                                                                                                  energy above the lowest (kJ/mol)
1          N6-C7-O8-C9 9°; C7-O8-C9-C10 65°; O8-C9-C10-N11 -172°; C13-C14-C15-Br16 138°; C15-N17-O18-C19 -175°    0.0
2          N6-C7-O8-C9 -10°; C7-O8-C9-C10 -65°; O8-C9-C10-N11 172°; C13-C14-C15-Br16 -140°; C15-N17-O18-C19 179°  0.0
3          N6-C7-O8-C9 7°; C7-O8-C9-C10 72°; O8-C9-C10-N11 178°; C13-C14-C15-Br16 -138°; C15-N17-O18-C19 176°     3.3
4          N6-C7-O8-C9 5°; C7-O8-C9-C10 69°; O8-C9-C10-N11 -175°; C13-C14-C15-Br16 -137°; C15-N17-O18-C19 178°    3.3
5          N6-C7-O8-C9 5°; C7-O8-C9-C10 67°; O8-C9-C10-N11 14°; C13-C14-C15-Br16 -134°; C15-N17-O18-C19 178°      4.8